# Geometry and vibrations, calculated (gas phase, Å, at the energy minimum)

## O=C(NC(=O)c1nnn[nH]1)N[C@H]1CCC[C@H]2[C@H]3CCC[C@H]3O[C@H]2C1, C15H22N6O3

46
O=C(NC(=O)c1nnn[nH]1)N[C@H]1CCC[C@H]2[C@H]3CCC[C@H]3O[C@H]2C1
H -1.960 -1.329 -4.117
C -0.150 -3.382 -3.767
H -0.373 -1.035 0.882
C -0.477 1.078 0.556
H 0.489 -1.356 -4.337
H -0.717 1.224 -3.668
C -0.570 0.950 -2.621
C -1.390 -1.416 -3.190
N 3.845 1.752 6.993
H -0.398 3.066 -2.296
N 2.031 1.221 3.298
H -2.448 -0.506 -0.358
C 2.236 1.728 5.603
O 2.307 0.653 1.123
C -1.219 -3.830 -2.749
N 0.213 1.232 1.838
H -0.292 1.532 2.659
H -0.105 3.120 0.075
C 1.369 1.614 4.407
H -2.552 0.221 -2.470
C -0.755 2.193 -1.748
H -1.823 2.360 -1.572
C 1.526 1.009 1.980
C -1.546 -0.176 -2.308
H 0.461 0.600 -2.539
H 1.058 1.995 -0.610
O 0.178 1.870 4.501
H 3.023 1.046 3.386
H 0.837 2.332 7.076
H -0.524 -3.524 -4.782
C -0.356 -0.354 0.031
H -1.923 -4.537 -3.184
C -0.005 2.153 -0.421
N 3.527 1.509 5.696
H 0.600 -0.497 -0.472
H 0.777 -3.946 -3.680
H -3.007 -2.615 -2.296
C -1.509 -0.761 -0.868
N 2.797 2.103 7.665
O -1.444 -2.180 -1.007
H 0.671 -1.743 -2.625
C 0.035 -1.887 -3.501
H -0.774 -4.300 -1.873
N 1.776 2.093 6.802
C -1.914 -2.543 -2.305
H -1.530 1.262 0.791

Harmonic vibrations (cm^-1): 15, 19, 34, 61, 72, 77, 101, 114, 132, 142, 147, 182, 196, 209, 228, 270, 292, 305, 318, 350, 370, 409, 421, 450, 478, 485, 516, 557, 564, 591, 635, 644, 666, 705, 707, 712, 741, 741, 775, 792, 803, 822, 831, 866, 873, 892, 902, 904, 925, 931, 944, 959, 1003, 1004, 1007, 1010, 1048, 1057, 1069, 1071, 1082, 1090, 1094, 1100, 1108, 1128, 1138, 1160, 1177, 1190, 1208, 1210, 1223, 1237, 1250, 1254, 1264, 1275, 1279, 1291, 1301, 1310, 1314, 1323, 1341, 1348, 1354, 1356, 1359, 1372, 1380, 1385, 1391, 1393, 1407, 1416, 1426, 1477, 1485, 1489, 1493, 1494, 1499, 1512, 1513, 1518, 1590, 1602, 1743, 1798, 2962, 3010, 3011, 3023, 3030, 3030, 3036, 3044, 3050, 3056, 3057, 3069, 3072, 3076, 3091, 3101, 3108, 3116, 3122, 3552, 3578, 3652
Zero-point energy: 243.2 kcal/mol
Entropy at 298.15 K (vibrations below 60 cm^-1 counted as 60): 624.3 J/(mol K)
Rotational constants (GHz): 0.638, 0.084, 0.081

## O=C(NC(=O)c1nnn[nH]1)N[C@H]1CCC[C@H]2[C@@H]3CCC[C@H]3O[C@H]2C1, C15H22N6O3

46
O=C(NC(=O)c1nnn[nH]1)N[C@H]1CCC[C@H]2[C@@H]3CCC[C@H]3O[C@H]2C1
H -3.800 0.865 -4.110
H -5.577 -0.917 -2.837
H -0.924 -2.402 -2.055
H 1.815 -0.676 -0.429
O 2.068 2.930 2.647
H -3.238 -0.790 -0.953
H 0.270 -0.490 -2.171
H -4.389 -2.749 -1.888
C 1.148 -0.343 0.370
C -1.300 -2.351 0.042
H 1.432 1.448 1.548
C -0.579 -0.333 -1.496
O 3.893 -0.437 0.995
H -4.171 0.931 -2.384
H 1.747 -1.903 1.684
C 0.812 -1.540 1.255
H 0.717 -3.050 -0.282
N 1.892 0.645 1.144
C 0.103 -2.689 0.549
O -1.483 0.595 -2.134
C -1.347 -1.699 -1.331
C -2.423 -0.224 -2.793
H -1.888 -3.269 -0.021
C -2.738 -1.298 -1.788
H -3.270 -2.794 -3.247
H -1.950 -0.689 -3.674
H 4.802 1.371 2.307
H 0.190 -1.187 2.083
N 5.915 4.322 4.363
C -3.764 -2.134 -2.532
N 3.810 1.505 2.162
C 3.243 2.602 2.710
H 0.035 -3.517 1.256
H -0.871 0.440 0.493
C 4.202 3.451 3.452
H 2.935 5.002 4.144
C -0.068 0.346 -0.242
N 4.931 5.112 4.644
N 5.491 3.270 3.616
H -4.746 -1.318 -4.322
H -1.809 -1.715 0.773
C -3.784 0.298 -3.183
C -4.591 -1.035 -3.282
C 3.200 0.480 1.384
H 0.215 1.357 -0.542
N 3.845 4.577 4.076

Harmonic vibrations (cm^-1): 17, 20, 27, 54, 69, 73, 96, 116, 127, 133, 144, 175, 194, 222, 233, 256, 282, 299, 318, 324, 364, 411, 425, 455, 486, 491, 505, 553, 570, 589, 609, 632, 635, 666, 670, 704, 705, 741, 762, 768, 776, 802, 835, 863, 874, 894, 902, 906, 951, 962, 972, 986, 994, 1003, 1009, 1021, 1041, 1072, 1078, 1082, 1095, 1096, 1110, 1130, 1138, 1149, 1161, 1164, 1178, 1194, 1195, 1221, 1224, 1233, 1250, 1255, 1262, 1269, 1274, 1274, 1303, 1308, 1311, 1317, 1329, 1350, 1356, 1362, 1366, 1377, 1384, 1392, 1397, 1410, 1418, 1421, 1438, 1477, 1487, 1489, 1493, 1497, 1506, 1508, 1518, 1522, 1578, 1601, 1744, 1794, 2934, 2992, 2996, 3016, 3017, 3023, 3026, 3036, 3048, 3049, 3062, 3063, 3072, 3076, 3084, 3089, 3101, 3115, 3129, 3551, 3576, 3649
Zero-point energy: 243.0 kcal/mol
Entropy at 298.15 K (vibrations below 60 cm^-1 counted as 60): 629.0 J/(mol K)
Rotational constants (GHz): 0.653, 0.079, 0.074

## CC(=O)NN1CCN(C#N)CC1, C7H12N4O

24
CC(=O)NN1CCN(C#N)CC1
H -0.364 -2.736 0.195
H -1.365 -2.502 -1.254
N -1.990 -1.401 0.399
N -3.955 -2.883 0.851
H 2.885 2.585 -2.112
H -0.970 -1.304 2.248
H -1.092 1.157 0.436
H 3.518 2.195 -0.501
C 2.661 2.582 -1.048
C -0.552 0.437 1.057
C 1.402 1.779 -0.831
C -3.031 -2.206 0.652
H 0.863 -1.348 -1.391
C -0.916 -2.001 -0.400
N 1.553 0.696 -0.014
C -1.493 -0.641 1.551
H -0.507 -0.222 -1.540
H 2.452 0.480 0.377
N 0.534 -0.203 0.311
O 0.339 2.073 -1.344
H 2.470 3.607 -0.742
H -0.116 0.955 1.910
C 0.018 -0.905 -0.866
H -2.345 -0.194 2.057

Harmonic vibrations (cm^-1): 50, 52, 83, 107, 133, 159, 226, 260, 289, 326, 373, 406, 416, 451, 482, 526, 574, 605, 653, 718, 766, 812, 865, 957, 972, 1006, 1030, 1052, 1058, 1091, 1124, 1173, 1184, 1198, 1224, 1237, 1288, 1306, 1340, 1360, 1362, 1397, 1406, 1411, 1432, 1480, 1493, 1493, 1504, 1504, 1516, 1518, 1754, 2277, 3012, 3013, 3040, 3040, 3060, 3110, 3111, 3122, 3123, 3146, 3150, 3649
Zero-point energy: 125.9 kcal/mol
Entropy at 298.15 K (vibrations below 60 cm^-1 counted as 60): 452.6 J/(mol K)
Rotational constants (GHz): 3.008, 0.442, 0.433

## C/C=C/c1cccc(C(C)(C)C)c1, C13H18

31
C/C=C/c1cccc(C(C)(C)C)c1
H -1.892 -2.145 -1.701
H -0.343 1.263 0.359
H 3.790 -0.800 0.128
H 1.370 -0.228 2.932
H -3.724 -1.057 -1.725
H 2.072 -2.241 -0.130
H -4.717 1.817 -1.166
H 4.145 0.026 1.645
C -4.881 0.809 -1.540
C -1.095 -1.652 -1.162
C 3.381 -0.534 1.104
H 3.184 -1.452 1.658
H 2.857 1.385 -0.776
H 0.231 -3.319 -1.330
C -2.507 0.417 -0.863
H 3.286 2.138 0.767
H -2.469 1.448 -0.522
C 2.497 1.610 0.228
C 1.014 -0.399 0.215
C 1.633 0.675 2.380
H -5.721 0.373 -0.998
C 0.102 -2.313 -0.955
H 2.415 1.199 2.931
C -3.653 -0.029 -1.387
H 0.754 1.318 2.348
C 2.125 0.323 0.972
C -1.266 -0.347 -0.683
C 1.151 -1.696 -0.272
H 1.645 2.282 0.138
C -0.204 0.252 -0.006
H -5.180 0.876 -2.587

Harmonic vibrations (cm^-1): 20, 46, 107, 113, 137, 195, 221, 231, 270, 283, 309, 317, 324, 338, 362, 387, 409, 468, 490, 534, 612, 637, 712, 720, 790, 822, 834, 901, 915, 920, 946, 955, 962, 976, 987, 995, 1015, 1047, 1054, 1066, 1115, 1125, 1148, 1198, 1232, 1246, 1247, 1303, 1316, 1331, 1349, 1354, 1399, 1400, 1417, 1429, 1454, 1487, 1488, 1490, 1495, 1502, 1510, 1512, 1524, 1532, 1631, 1648, 1711, 3028, 3028, 3030, 3033, 3090, 3102, 3103, 3110, 3110, 3115, 3117, 3119, 3132, 3155, 3166, 3180, 3198, 3213
Zero-point energy: 171.6 kcal/mol
Entropy at 298.15 K (vibrations below 60 cm^-1 counted as 60): 479.9 J/(mol K)
Rotational constants (GHz): 1.616, 0.398, 0.344

## C/C=C\c1cccc(C(C)(C)C)c1, C13H18

31
C/C=C\c1cccc(C(C)(C)C)c1
H -0.379 -2.655 2.232
H -1.287 1.228 -3.203
C -1.723 1.838 -2.409
C 0.201 0.622 -0.193
H -1.741 -2.033 0.163
H 0.172 0.331 -1.233
C 0.371 1.408 2.448
H 1.633 -1.429 -1.383
H 1.715 -3.093 -0.798
C 0.411 -1.828 0.380
H 0.531 -3.794 1.241
H -1.952 1.183 -1.570
C 0.493 -2.760 1.585
H 1.388 -2.573 2.178
C -0.839 -2.195 -0.428
H 0.520 -0.670 2.915
H -0.797 3.816 -2.666
C -0.806 2.953 -2.011
H -0.918 -1.601 -1.337
C 0.236 2.366 1.457
C 1.656 -2.049 -0.487
H 2.560 -1.804 0.070
H 0.520 3.932 -0.748
C 0.416 0.054 2.121
H 0.443 1.710 3.484
C 0.338 -0.361 0.793
H 0.200 3.417 1.714
C 0.129 1.980 0.117
H -2.657 2.243 -2.797
C -0.031 3.014 -0.920
H -0.801 -3.247 -0.716

Harmonic vibrations (cm^-1): 37, 57, 88, 122, 167, 185, 230, 250, 274, 294, 320, 329, 334, 350, 388, 414, 460, 476, 493, 537, 596, 678, 702, 720, 740, 813, 832, 914, 923, 931, 946, 952, 956, 962, 991, 994, 1016, 1048, 1054, 1062, 1100, 1115, 1139, 1194, 1219, 1244, 1246, 1266, 1303, 1328, 1348, 1399, 1400, 1404, 1429, 1445, 1458, 1487, 1490, 1495, 1496, 1499, 1510, 1513, 1522, 1528, 1626, 1650, 1696, 3027, 3028, 3031, 3033, 3093, 3102, 3103, 3109, 3110, 3113, 3116, 3126, 3143, 3164, 3174, 3189, 3192, 3214
Zero-point energy: 171.9 kcal/mol
Entropy at 298.15 K (vibrations below 60 cm^-1 counted as 60): 474.8 J/(mol K)
Rotational constants (GHz): 1.170, 0.564, 0.428